Bonds broken and formed, calculated (gas phase, 298.15 K, bond dissociation enthalpies in kJ/mol, machine-learned potential, ±2 kJ/mol)

CC(=O)Nc1ccncc1OC(C)=O + F -> CC(=O)NF + CC(=O)Oc1cccnc1
Broken: N-C in CC(=O)Nc1ccncc1OC(C)=O 465.1, F-H in F 570.3
Formed: N-F in CC(=O)NF 300.9, C-H in CC(=O)Oc1cccnc1 471.9
ΔH = 1035.4 - 772.8 = 262.6 kJ/mol

CC(=O)Nc1ccncc1S + S -> CC(=O)S + Nc1ccncc1S
Broken: C-N in CC(=O)Nc1ccncc1S 350.1, S-H in S 380.5
Formed: C-S in CC(=O)S 310.1, N-H in Nc1ccncc1S 390.1
ΔH = 730.6 - 700.2 = 30.4 kJ/mol

CC(=O)Nc1cnccc1C#N + S -> CC(=O)Nc1cnccc1S + C#N
Broken: C-C in CC(=O)Nc1cnccc1C#N 554.6, S-H in S 380.5
Formed: C-S in CC(=O)Nc1cnccc1S 366.6, C-H in C#N 528.3
ΔH = 935.1 - 894.9 = 40.2 kJ/mol

CC(=O)Nc1cnccc1C(C)(C)C + [H][H] -> C + CC(=O)Nc1cnccc1C(C)C
Broken: C-C in CC(=O)Nc1cnccc1C(C)(C)C 314.3, H-H in [H][H] 435.4
Formed: C-H in C 438.0, C-H in CC(=O)Nc1cnccc1C(C)C 376.1
ΔH = 749.7 - 814.1 = -64.4 kJ/mol

CC(=O)Nc1cnccc1C(C)=O + N -> CC(N)=O + CC(=O)c1ccncc1N
Broken: C-N in CC(=O)Nc1cnccc1C(C)=O 360.9, N-H in N 448.6
Formed: C-N in CC(N)=O 410.2, N-H in CC(=O)c1ccncc1N 401.0
ΔH = 809.5 - 811.2 = -1.7 kJ/mol